## Reaction thermochemistry, computed (isolated molecules, 298.15 K, machine-learned potential, ±0.03 eV)

| reaction | reaction enthalpy (eV) | Gibbs energy of reaction (eV) | log10 K |
| --- | --- | --- | --- |
| CC(C)(C)c1ccoc1 + ClCl → CC(C)(C)c1cocc1Cl + Cl | -1.136 | -1.100 | 18.6 |
| CC(C)(C)c1ccoc1 + ClCl → CC(C)(CCl)c1ccoc1 + Cl | -1.241 | -1.216 | 20.6 |
| CC(C)(C)c1ccoc1 + ClCl → CC(C)(C)c1coc(Cl)c1 + Cl | -1.167 | -1.146 | 19.4 |
| CC(C)(C)c1ccoc1 + C → CC(C)C + Cc1ccoc1 | 0.197 | 0.108 | -1.8 |